Computed geometry and vibrations of NN[C@]1(S(N)(=O)=O)C[C@H](Cl)[C@@H]1S, C4H10ClN3O2S2 (gas phase, Å, at the energy minimum)

Frequencies (harmonic, cm-1): 48, 59, 107, 149, 161, 171, 191, 208, 232, 257, 304, 325, 342, 386, 401, 418, 452, 476, 522, 559, 572, 642, 651, 708, 770, 864, 890, 900, 930, 946, 982, 1010, 1063, 1069, 1085, 1140, 1181, 1196, 1205, 1251, 1275, 1283, 1307, 1320, 1338, 1389, 1466, 1502, 1589, 1688, 2703, 3090, 3093, 3141, 3162, 3478, 3539, 3544, 3587, 3661
Zero-point energy: 102.9 kcal/mol
Entropy at 298.15 K (vibrations below 60 cm^-1 counted as 60): 478.4 J/(mol K)
Rotational constants (GHz): 0.992, 0.483, 0.438

22
NN[C@]1(S(N)(=O)=O)C[C@H](Cl)[C@@H]1S
O 1.6502 0.2239 2.0650
H 1.8124 -2.2234 1.6594
N -1.0451 -0.5255 0.7472
H -0.3297 1.8893 -2.4619
C -0.7210 1.2883 -1.6494
N -1.3034 -0.0966 2.0771
C 0.0143 0.1131 0.0266
S -0.8771 -1.5917 -2.1555
C -0.0957 -0.1258 -1.5075
Cl -2.4864 1.3302 -1.7937
H 2.3651 -2.2351 0.0633
H -0.9083 -1.5274 0.7466
H -2.0700 -1.3736 -1.5887
H -0.9420 2.0849 0.4357
H 0.8993 -0.0926 -1.9512
C -0.2239 1.6152 -0.2288
S 1.6533 -0.2205 0.7015
H 0.7021 2.1863 -0.2484
H -1.9721 0.6586 2.0353
O 2.6331 0.2519 -0.2282
N 1.7025 -1.8592 0.7247
H -0.4576 0.2297 2.5310